Computed effects of one substituent (gas phase, 298.15 K, from a machine-learned potential, ±0.5 kcal/mol):

**Bond dissociation enthalpy**

| substituent | molecule | product | bond dissociation enthalpy (kcal/mol) |
| --- | --- | --- | --- |
| nitro | O=C(O)N(c1ccc(Cl)cc1)[N+](=O)[O-] | O=[C]O + O=[N+]([O-])[N]c1ccc(Cl)cc1 | 74.1 |
| cyanomethyl | N#CCN(C(=O)O)c1ccc(Cl)cc1 | N#CC[N]c1ccc(Cl)cc1 + O=[C]O | 83.9 |
| methyl | CN(C(=O)O)c1ccc(Cl)cc1 | C[N]c1ccc(Cl)cc1 + O=[C]O | 84.1 |
| ethyl | CCN(C(=O)O)c1ccc(Cl)cc1 | CC[N]c1ccc(Cl)cc1 + O=[C]O | 84.7 |
| H | O=C(O)Nc1ccc(Cl)cc1 | O=[C]O + [NH]c1ccc(Cl)cc1 | 88.0 |
| silyl | O=C(O)N([SiH3])c1ccc(Cl)cc1 | O=[C]O + [SiH3][N]c1ccc(Cl)cc1 | 89.6 |

| substituent | molecule | product | bond dissociation enthalpy (kcal/mol) |
| --- | --- | --- | --- |
| vinyl | C=CCCCCCF | [CH2]C=C + [CH2]CCCF | 74.5 |
| phenyl | FCCCCCc1ccccc1 | [CH2]CCCF + [CH2]c1ccccc1 | 77.4 |
| ethynyl | C#CCCCCCF | C#C[CH2] + [CH2]CCCF | 78.6 |
| dimethylamino | CN(C)CCCCCF | [CH2]N(C)C + [CH2]CCCF | 80.9 |
| methylthio | CSCCCCCF | [CH2]SC + [CH2]CCCF | 81.4 |
| amino | NCCCCCF | [CH2]N + [CH2]CCCF | 81.7 |
| formyl | O=CCCCCCF | [CH2]C=O + [CH2]CCCF | 82.7 |
| mercapto | FCCCCCS | [CH2]CCCF + [CH2]S | 83.2 |
| acetamido | CC(=O)NCCCCCF | [CH2]NC(C)=O + [CH2]CCCF | 83.3 |
| cyano | N#CCCCCCF | [CH2]C#N + [CH2]CCCF | 83.5 |
| acetyl | CC(=O)CCCCCF | [CH2]C(C)=O + [CH2]CCCF | 84.2 |
| carboxy | O=C(O)CCCCCF | [CH2]C(=O)O + [CH2]CCCF | 85.1 |
| methoxycarbonyl | COC(=O)CCCCCF | [CH2]C(=O)OC + [CH2]CCCF | 85.7 |
| carbamoyl | NC(=O)CCCCCF | [CH2]C(N)=O + [CH2]CCCF | 86.0 |
| hydroxy | OCCCCCF | [CH2]O + [CH2]CCCF | 86.0 |
| cyclopropyl | FCCCCCC1CC1 | [CH2]CCCF + [CH2]C1CC1 | 86.3 |
| methoxy | COCCCCCF | [CH2]OC + [CH2]CCCF | 86.3 |
| tert-butyl | CC(C)(C)CCCCCF | [CH2]C(C)(C)C + [CH2]CCCF | 88.0 |
| methyl | CCCCCCF | [CH2]C + [CH2]CCCF | 88.5 |
| ethyl | CCCCCCCF | [CH2]CC + [CH2]CCCF | 88.6 |
| chloro | FCCCCCCl | [CH2]CCCF + [CH2]Cl | 88.6 |
| isopropyl | CC(C)CCCCCF | [CH2]C(C)C + [CH2]CCCF | 88.7 |
| aminomethyl | NCCCCCCF | [CH2]CN + [CH2]CCCF | 88.7 |
| hydroxymethyl | OCCCCCCF | [CH2]CO + [CH2]CCCF | 89.0 |
| acetoxy | CC(=O)OCCCCCF | [CH2]OC(C)=O + [CH2]CCCF | 89.3 |
| H | CCCCCF | [CH3] + [CH2]CCCF | 89.4 |
| benzyl | FCCCCCCc1ccccc1 | [CH2]CCCF + [CH2]Cc1ccccc1 | 89.7 |
| bromo | FCCCCCBr | [CH2]CCCF + [CH2]Br | 89.9 |
| nitro | O=[N+]([O-])CCCCCF | [CH2][N+](=O)[O-] + [CH2]CCCF | 90.8 |
| fluoro | FCCCCCF | [CH2]F + [CH2]CCCF | 91.6 |
| methylsulfonyl | CS(=O)(=O)CCCCCF | [CH2]S(C)(=O)=O + [CH2]CCCF | 92.7 |
| trifluoromethyl | FCCCCCC(F)(F)F | [CH2]CCCF + [CH2]C(F)(F)F | 93.0 |

**Hydrolysis of the C(=O)-N bond with O**

| substituent | molecule | product | reaction enthalpy (kcal/mol) |
| --- | --- | --- | --- |
| H | CC(=O)Nc1cccc(C(C)=O)c1 | CC(=O)O + CC(=O)c1cccc(N)c1 | 1.5 |
| methyl | CCC(=O)Nc1cccc(C(C)=O)c1 | CC(=O)c1cccc(N)c1 + CCC(=O)O | 1.5 |
| ethyl | CCCC(=O)Nc1cccc(C(C)=O)c1 | CC(=O)c1cccc(N)c1 + CCCC(=O)O | 1.8 |
| isopropyl | CC(=O)c1cccc(NC(=O)CC(C)C)c1 | CC(=O)c1cccc(N)c1 + CC(C)CC(=O)O | 2.0 |
| hydroxymethyl | CC(=O)c1cccc(NC(=O)CCO)c1 | CC(=O)c1cccc(N)c1 + O=C(O)CCO | 2.2 |
| tert-butyl | CC(=O)c1cccc(NC(=O)CC(C)(C)C)c1 | CC(=O)c1cccc(N)c1 + CC(C)(C)CC(=O)O | 2.2 |
| hydroxy | CC(=O)c1cccc(NC(=O)CO)c1 | CC(=O)c1cccc(N)c1 + O=C(O)CO | 2.7 |
| cyclopropyl | CC(=O)c1cccc(NC(=O)CC2CC2)c1 | CC(=O)c1cccc(N)c1 + O=C(O)CC1CC1 | 3.1 |
| vinyl | C=CCC(=O)Nc1cccc(C(C)=O)c1 | C=CCC(=O)O + CC(=O)c1cccc(N)c1 | 3.1 |
| trifluoromethyl | CC(=O)c1cccc(NC(=O)CC(F)(F)F)c1 | CC(=O)c1cccc(N)c1 + O=C(O)CC(F)(F)F | 3.1 |
| acetoxy | CC(=O)OCC(=O)Nc1cccc(C(C)=O)c1 | CC(=O)OCC(=O)O + CC(=O)c1cccc(N)c1 | 3.5 |
| aminomethyl | CC(=O)c1cccc(NC(=O)CCN)c1 | CC(=O)c1cccc(N)c1 + NCCC(=O)O | 3.9 |
| amino | CC(=O)c1cccc(NC(=O)CN)c1 | CC(=O)c1cccc(N)c1 + NCC(=O)O | 4.3 |
| formyl | CC(=O)c1cccc(NC(=O)CC=O)c1 | CC(=O)c1cccc(N)c1 + O=CCC(=O)O | 4.7 |
| mercapto | CC(=O)c1cccc(NC(=O)CS)c1 | CC(=O)c1cccc(N)c1 + O=C(O)CS | 4.7 |
| acetyl | CC(=O)CC(=O)Nc1cccc(C(C)=O)c1 | CC(=O)CC(=O)O + CC(=O)c1cccc(N)c1 | 5.0 |
| cyano | CC(=O)c1cccc(NC(=O)CC#N)c1 | CC(=O)c1cccc(N)c1 + N#CCC(=O)O | 5.1 |
| methylthio | CSCC(=O)Nc1cccc(C(C)=O)c1 | CC(=O)c1cccc(N)c1 + CSCC(=O)O | 5.1 |
| methoxycarbonyl | COC(=O)CC(=O)Nc1cccc(C(C)=O)c1 | CC(=O)c1cccc(N)c1 + COC(=O)CC(=O)O | 5.1 |
| nitro | CC(=O)c1cccc(NC(=O)C[N+](=O)[O-])c1 | CC(=O)c1cccc(N)c1 + O=C(O)C[N+](=O)[O-] | 5.1 |
| carboxy | CC(=O)c1cccc(NC(=O)CC(=O)O)c1 | CC(=O)c1cccc(N)c1 + O=C(O)CC(=O)O | 5.3 |
| dimethylamino | CC(=O)c1cccc(NC(=O)CN(C)C)c1 | CC(=O)c1cccc(N)c1 + CN(C)CC(=O)O | 5.4 |
| ethynyl | C#CCC(=O)Nc1cccc(C(C)=O)c1 | C#CCC(=O)O + CC(=O)c1cccc(N)c1 | 5.5 |
| bromo | CC(=O)c1cccc(NC(=O)CBr)c1 | CC(=O)c1cccc(N)c1 + O=C(O)CBr | 5.7 |
| chloro | CC(=O)c1cccc(NC(=O)CCl)c1 | CC(=O)c1cccc(N)c1 + O=C(O)CCl | 5.7 |
| methylsulfonyl | CC(=O)c1cccc(NC(=O)CS(C)(=O)=O)c1 | CC(=O)c1cccc(N)c1 + CS(=O)(=O)CC(=O)O | 6.0 |
| methoxy | COCC(=O)Nc1cccc(C(C)=O)c1 | CC(=O)c1cccc(N)c1 + COCC(=O)O | 6.0 |
| fluoro | CC(=O)c1cccc(NC(=O)CF)c1 | CC(=O)c1cccc(N)c1 + O=C(O)CF | 6.1 |